Calculated electron affinities of radicals (gas phase, 298.15 K, ±0.5 kcal/mol)

radical: anion, electron affinity (kcal/mol)
[NH]CC#CCBr: [NH-]CC#CCBr, 28.0
[N-]=[N+]=CC(=O)[CH]CCO: [N-]=[N+]=CC(=O)[CH-]CCO, 53.0
C=CCCCC(Cl)C[NH]: C=CCCCC(Cl)C[NH-], 30.4
[CH2]C(=O)Oc1cc2ccc(F)cc2o1: [CH2-]C(=O)Oc1cc2ccc(F)cc2o1, 59.9
CN(C)COC(=O)[N]CF: CN(C)COC(=O)[N-]CF, 71.3
CCC1=CC=C(C=O)[N]1: CCc1ccc(C=O)[n-]1, 64.9
[CH2]C(=O)Nc1c[nH]c(OC(C)=O)n1: [CH2-]C(=O)Nc1c[nH]c(OC(C)=O)n1, 39.2
CC(=O)[N]c1c[nH]c(OC(C)=O)n1: CC(=O)[N-]c1c[nH]c(OC(C)=O)n1, 56.0
CC(=O)NC1=C[N]C(OC(C)=O)=N1: CC(=O)Nc1c[n-]c(OC(C)=O)n1, 62.8
[CH2]C(=O)Oc1nc(NC(C)=O)c[nH]1: [CH2-]C(=O)Oc1nc(NC(C)=O)c[nH]1, 61.2
[C]#Cc1cc(C(C)C)on1: [C-]#Cc1cc(C(C)C)on1, 81.2
[N-]=[N+]=NC(=O)[CH]Br: [N-]=[N+]=NC(=O)[CH-]Br, 58.0